## Bonds broken and formed (calculated, gas phase, 298.15 K, bond dissociation enthalpies in kJ/mol, from a machine-learned potential, ±2 kJ/mol)

C=CCNC=CC1CC1 + Cl → C=CCl + CNC=CC1CC1
Broken: C-C in C=CCNC=CC1CC1 382.4, Cl-H in Cl 431.1
Formed: C-Cl in C=CCl 396.0, C-H in CNC=CC1CC1 380.7
ΔH = 813.5 - 776.7 = 36.8 kJ/mol

C=CCNC=COC + [H][H] → CO + C=CCNC=C
Broken: O-C in C=CCNC=COC 409.7, H-H in [H][H] 435.4
Formed: O-H in CO 438.1, C-H in C=CCNC=C 471.4
ΔH = 845.1 - 909.5 = -64.4 kJ/mol